Computed conformers (isolated molecules, atoms numbered as in the SMILES, hydrogens last, ±0.1 kcal/mol)

**C1CN[C@@H]2[C@@H](C1)CN[C@H]1CCCC[C@@H]21**

conformer: shape | energy above the lowest (kcal/mol)
- 1: differs in other angles | 0.00
- 2: differs in other angles | 2.21
- 3: differs in other angles | 6.34
- 4: differs in other angles | 7.21

**C1CN[C@@H]2[C@@H]3C[C@@H](OCc4nn[nH]n4)N[C@H]3SCO[C@@H]2C1**

- 1: C6-C7-O8-C9 -178°; C7-O8-C9-C10 -88°; O8-C9-C10-N11 97°; C5 on C4 equatorial; O19 on C20 axial; hydrogen bond N15-H···N11 2.26 Å | 0.00
- 2: C6-C7-O8-C9 53°; C7-O8-C9-C10 73°; O8-C9-C10-N11 -129°; C5 on C4 equatorial; O19 on C20 axial | 2.13
- 3: C6-C7-O8-C9 -83°; C7-O8-C9-C10 -177°; O8-C9-C10-N11 90°; C5 on C4 equatorial; O19 on C20 axial | 2.39

**C1CN[C@@H]2[C@@H]3C[C@H](OCc4nn[nH]n4)N[C@@H]3SCO[C@@H]2C1**

- 1: C6-C7-O8-C9 158°; C7-O8-C9-C10 64°; O8-C9-C10-N11 67°; C5 on C4 equatorial; O19 on C20 axial; hydrogen bond N3-H···O8 2.18 Å | 0.00
- 2: C6-C7-O8-C9 -72°; C7-O8-C9-C10 -88°; O8-C9-C10-N11 154° | 0.41
- 3: C6-C7-O8-C9 172°; C7-O8-C9-C10 73°; O8-C9-C10-N11 68°; C5 on C4 equatorial; O19 on C20 axial; hydrogen bond N3-H···O8 2.26 Å | 0.92
- 4: C6-C7-O8-C9 65°; C7-O8-C9-C10 65°; O8-C9-C10-N11 -90°; C5 on C4 equatorial; O19 on C20 axial; hydrogen bond N3-H···O8 2.25 Å | 2.11
- 5: C6-C7-O8-C9 -61°; C7-O8-C9-C10 -171°; O8-C9-C10-N11 177° | 3.07

**C1CN[C@@H]2[C@@H]3C[C@H](OCc4nn[nH]n4)N[C@H]3SCO[C@@H]2C1**

- 1: C6-C7-O8-C9 -171°; C7-O8-C9-C10 91°; O8-C9-C10-N11 73°; C5 on C4 equatorial; O19 on C20 axial; hydrogen bond N15-H···N14 2.30 Å | 0.00
- 2: C6-C7-O8-C9 70°; C7-O8-C9-C10 -131°; O8-C9-C10-N11 61°; C5 on C4 equatorial; O19 on C20 axial | 0.00
- 3: C6-C7-O8-C9 -177°; C7-O8-C9-C10 91°; O8-C9-C10-N11 -101°; C5 on C4 equatorial; O19 on C20 axial; hydrogen bond N15-H···N11 2.27 Å | 0.37
- 4: C6-C7-O8-C9 93°; C7-O8-C9-C10 -68°; O8-C9-C10-N11 97°; C5 on C4 equatorial; O19 on C20 axial | 1.68
- 5: C6-C7-O8-C9 -67°; C7-O8-C9-C10 103°; O8-C9-C10-N11 -97°; C5 on C4 equatorial; O19 on C20 axial | 2.39

**C1C[C@@H]2CC[C@@H]2[C@H](C[C@@H]2CCNC[C@H]3CCCN[C@@H]3C2)C1**

- 1: C6-C7-C8-C9 63°; C7-C8-C9-C10 -169° | 0.00
- 2: C6-C7-C8-C9 51°; C7-C8-C9-C10 -173° | 0.02
- 3: C6-C7-C8-C9 177°; C7-C8-C9-C10 -56° | 0.63
- 4: C6-C7-C8-C9 45°; C7-C8-C9-C10 -175° | 1.11
- 5: C6-C7-C8-C9 175°; C7-C8-C9-C10 -145° | 1.61

**C1C[C@@H]2CC[C@H]2[C@H](C[C@@H]2CCNC[C@@H]3CCCN[C@@H]3C2)C1**

- 1: C6-C7-C8-C9 63°; C7-C8-C9-C10 -167° | 0.00
- 2: C6-C7-C8-C9 172°; C7-C8-C9-C10 -59° | 2.15
- 3: C6-C7-C8-C9 62°; C7-C8-C9-C10 50° | 3.45
- 4: C6-C7-C8-C9 83°; C7-C8-C9-C10 -59° | 3.74
- 5: C6-C7-C8-C9 161°; C7-C8-C9-C10 -156° | 3.76